# Computed reaction enthalpies from bond strengths (gas phase, 298.15 K, bond dissociation enthalpies in kJ/mol, ±2 kJ/mol)

NC(=O)CS(=O)(=O)O + C → CC(N)=O + CS(=O)(=O)O
Broken: C-C in NC(=O)CS(=O)(=O)O 383.9, C-H in C 438.0
Formed: C-C in CC(N)=O 366.9, C-H in CS(=O)(=O)O 438.5
ΔH = 821.9 - 805.4 = 16.5 kJ/mol